Conformers (calculated, isolated molecules, atoms numbered as in the SMILES, hydrogens last, ±0.1 kcal/mol)

**O=C[C@@H](Br)/C=C/B(O)O**

conformer: shape | ΔE (kcal/mol)
1: O1-C2-C3-Br4 119°; C2-C3-C5-C6 124°; C5-C6-B7-O8 0°; C6-B7-O8-H14 180°; C6-B7-O9-H15 0° | 0.00
2: O1-C2-C3-Br4 117°; C2-C3-C5-C6 122°; C5-C6-B7-O8 167°; C6-B7-O8-H14 180°; C6-B7-O9-H15 -4° | 0.75
3: O1-C2-C3-Br4 118°; C2-C3-C5-C6 125°; C5-C6-B7-O8 0°; C6-B7-O8-H14 -180°; C6-B7-O9-H15 -180° | 2.14

**CSc1ccnc(C(=O)O)n1**

1: C1-S2-C3-C4 -180°; N6-C7-C8-O9 -179°; C7-C8-O10-H17 0°; hydrogen bond O10-H···N6 1.97 Å | 0.00
2: C1-S2-C3-C4 180°; N6-C7-C8-O9 1°; C7-C8-O10-H17 0°; hydrogen bond O10-H···N11 1.96 Å | 1.88
3: C1-S2-C3-C4 180°; N6-C7-C8-O9 -180°; C7-C8-O10-H17 -180° | 3.15
4: C1-S2-C3-C4 -180°; N6-C7-C8-O9 2°; C7-C8-O10-H17 180° | 3.58

**O=C(O)[C@@H]([SiH3])Nc1ccc([N+](=O)[O-])cc1**

1: O1-C2-O3-H16 0°; O1-C2-C4-Si5 -117°; C2-C4-N6-C7 150°; C4-N6-C7-C8 -167°; C9-C10-N11-O12 180° | 0.00
2: O1-C2-O3-H16 1°; O1-C2-C4-Si5 -97°; C2-C4-N6-C7 66°; C4-N6-C7-C8 -164°; C9-C10-N11-O12 -179° | 0.47
3: O1-C2-O3-H16 1°; O1-C2-C4-Si5 85°; C2-C4-N6-C7 61°; C4-N6-C7-C8 -166°; C9-C10-N11-O12 -179° | 1.05
4: O1-C2-O3-H16 0°; O1-C2-C4-Si5 65°; C2-C4-N6-C7 147°; C4-N6-C7-C8 -166°; C9-C10-N11-O12 180° | 2.81

**C=C[C@@H](OC(F)(F)F)S/C=C/COC**

1: C1-C2-C3-O4 0°; C2-C3-O4-C5 -137°; C3-O4-C5-F6 -179°; C2-C3-S9-C10 -53°; C3-S9-C10-C11 143° | 0.00
2: C1-C2-C3-O4 0°; C2-C3-O4-C5 -135°; C3-O4-C5-F6 -176°; C2-C3-S9-C10 -56°; C3-S9-C10-C11 164° | 0.17
3: C1-C2-C3-O4 -8°; C2-C3-O4-C5 -106°; C3-O4-C5-F6 56°; C2-C3-S9-C10 164°; C3-S9-C10-C11 -144° | 0.23
4: C1-C2-C3-O4 -7°; C2-C3-O4-C5 -105°; C3-O4-C5-F6 176°; C2-C3-S9-C10 166°; C3-S9-C10-C11 179° | 0.51
5: C1-C2-C3-O4 125°; C2-C3-O4-C5 -100°; C3-O4-C5-F6 -64°; C2-C3-S9-C10 176°; C3-S9-C10-C11 -139° | 0.83

**Nc1ccc(-c2ccc(-c3ccco3)o2)cc1**

1: H18-N1-C2-C3 157°; C4-C5-C6-C7 178°; C8-C9-C10-C11 -179° | 0.00
2: H18-N1-C2-C3 -27°; C4-C5-C6-C7 -2°; C8-C9-C10-C11 -1° | 1.56

**OCc1cnc(Br)nc1**

1: H10-O1-C2-C3 -63°; O1-C2-C3-C4 131° | 0.00
2: H10-O1-C2-C3 177°; O1-C2-C3-C4 159° | 0.40